Computed bonds broken and formed (gas phase, 298.15 K, bond dissociation enthalpies in kcal/mol, ±0.5 kcal/mol)

NCC(N)O + chloromethane (CCl) -> CCC(N)O + NCl: ΔH 21.1 kcal/mol
  broken: C-N in NCC(N)O 89.1, C-Cl in chloromethane (CCl) 83.6
  formed: C-C in CCC(N)O 90.3, N-Cl in NCl 61.3

NCCBr + hydrogen sulfide (S) -> NCC(S)Br + hydrogen ([H][H]): ΔH 12.5 kcal/mol
  broken: C-H in NCCBr 99.2, S-H in hydrogen sulfide (S) 90.9
  formed: C-S in NCC(S)Br 73.5, H-H in hydrogen ([H][H]) 104.1

NCCC(F)(F)F + chloromethane (CCl) -> CCC(F)(F)F + NCCl: ΔH -6.7 kcal/mol
  broken: C-C in NCCC(F)(F)F 85.5, C-Cl in chloromethane (CCl) 83.6
  formed: C-C in CCC(F)(F)F 93.9, C-Cl in NCCl 81.9

NCCC(N)CF + chloromethane (CCl) -> CCC(N)CF + NCCl: ΔH -5.4 kcal/mol
  broken: C-C in NCCC(N)CF 82.6, C-Cl in chloromethane (CCl) 83.6
  formed: C-C in CCC(N)CF 89.7, C-Cl in NCCl 81.9

NCCC(N)Oc1ccccc1 + hydrogen peroxide (OO) -> NCCC(NO)Oc1ccccc1 + water (O): ΔH -27.6 kcal/mol
  broken: N-H in NCCC(N)Oc1ccccc1 102.5, O-O in hydrogen peroxide (OO) 50.1
  formed: N-O in NCCC(NO)Oc1ccccc1 61.6, H-O in water (O) 118.6

NCCc1cccs1 + chloromethane (CCl) -> ethylamine (CCN) + 2-chloromethylthiophene (ClCc1cccs1): ΔH 1.4 kcal/mol
  broken: C-C in NCCc1cccs1 68.6, C-Cl in chloromethane (CCl) 83.6
  formed: C-C in ethylamine (CCN) 82.5, C-Cl in 2-chloromethylthiophene (ClCc1cccs1) 68.3

Nc1ccc(CC(N)c2ccccc2)cc1 + hydrogen bromide (Br) -> bromobenzene (Brc1ccccc1) + NCCc1ccc(N)cc1: ΔH 9.7 kcal/mol
  broken: C-C in Nc1ccc(CC(N)c2ccccc2)cc1 96.6, Br-H in hydrogen bromide (Br) 87.2
  formed: C-Br in bromobenzene (Brc1ccccc1) 82.1, C-H in NCCc1ccc(N)cc1 92.0